Calculated enthalpies of homolysis of CP(C)CC=C=O (isolated molecules, 298.15 K, ±0.4 kcal/mol)

bond	radicals formed	enthalpy of homolysis (kcal/mol)
C-P	methyl radical, [CH3] + C[P]CC=C=O	74.7
C-P	C[P]C + [CH2]C=C=O	61.9
C-C	[CH2]P(C)C + [CH]=C=O	87.2
C-H	[CH2]P(C)CC=C=O + hydrogen atom, [H]	97.2
C-H	CP(C)[CH]C=C=O + hydrogen atom, [H]	86.8
C-H	CP(C)C[C]=C=O + hydrogen atom, [H]	98.7